Proton affinities (calculated, gas phase, 298.15 K, from a machine-learned potential, ±0.019 eV):

COC(O)CCCl:

ion formed	atom	proton affinity (eV)
C[OH+]C(O)CCCl	O	8.617
COC([OH2+])CCCl	O	8.457

COC(O)CN:

ion formed	atom	proton affinity (eV)
COC(O)C[NH3+]	N	9.602